Calculated positions (nm) and forces (kJ/mol/nm, ±9), a distorted molecule. Atoms in the order of the SMILES, hydrogens last

# N=C(CC(F)(F)F)OC[N+](=O)[O-]

Energy above the relaxed shape: 34.4 kJ/mol

atom x y z Fx Fy Fz
N1 0.0959 0.1056 0.0195 23 -18 -54
C2 0.0048 0.0186 0.0217 42 -76 161
C3 -0.1156 0.0102 0.1113 -445 190 -836
C4 -0.2234 0.1112 0.0641 2179 399 6656
F5 -0.3286 0.0984 0.1510 87 -52 -948
F6 -0.2589 0.1000 -0.0529 -1421 -183 -4050
F7 -0.1754 0.2372 0.0906 -319 -386 -770
O8 0.0061 -0.0860 -0.0657 28 -12 -83
C9 0.1155 -0.0908 -0.1504 -10 -8 -22
N10 0.2381 -0.1427 -0.0787 -5 -3 39
O11 0.2272 -0.1812 0.0358 -5 -3 -3
O12 0.3394 -0.1429 -0.1463 17 3 -26
H13 0.0803 0.1775 0.0891 -26 8 14
H14 -0.0867 0.0289 0.2144 -228 230 -90
H15 -0.1607 -0.0884 0.1042 73 -86 16
H16 0.0944 -0.1627 -0.2286 5 -5 -3
H17 0.1441 0.0063 -0.1893 5 2 0

Bond to hydrogen, length, relaxed length, force on H away from its neighbour:
N1–H13 0.1013 0.1013 19
C3–H14 0.1087 0.1087 -106
C3–H15 0.1087 0.1087 47
C9–H16 0.1083 0.1083 5
C9–H17 0.1084 0.1084 3